**Bond dissociation enthalpy by substituent (calculated, isolated molecules, 298.15 K, machine-learned potential, ±0.5 kcal/mol)**

substituent,molecule,product,bond dissociation enthalpy (kcal/mol)
aminomethyl,CCc1cccc(OCCN)c1,CCc1cc[c]c(OCCN)c1 + [H],112.9
fluoro,CCc1cccc(OCF)c1,CCc1cc[c]c(OCF)c1 + [H],113.7
nitro,CCc1cccc(OC[N+](=O)[O-])c1,CCc1cc[c]c(OC[N+](=O)[O-])c1 + [H],113.0
phenyl,CCc1cccc(OCc2ccccc2)c1,CCc1cc[c]c(OCc2ccccc2)c1 + [H],113.2
methylthio,CCc1cccc(OCSC)c1,CCc1cc[c]c(OCSC)c1 + [H],112.4
acetoxy,CCc1cccc(OCOC(C)=O)c1,CCc1cc[c]c(OCOC(C)=O)c1 + [H],113.3
ethynyl,C#CCOc1cccc(CC)c1,C#CCOc1[c]ccc(CC)c1 + [H],113.0
carbamoyl,CCc1cccc(OCC(N)=O)c1,CCc1cc[c]c(OCC(N)=O)c1 + [H],113.3
H,CCc1cccc(OC)c1,CCc1cc[c]c(OC)c1 + [H],112.8
mercapto,CCc1cccc(OCS)c1,CCc1cc[c]c(OCS)c1 + [H],112.1
hydroxy,CCc1cccc(OCO)c1,CCc1cc[c]c(OCO)c1 + [H],113.6
methoxycarbonyl,CCc1cccc(OCC(=O)OC)c1,CCc1cc[c]c(OCC(=O)OC)c1 + [H],113.1
trifluoromethyl,CCc1cccc(OCC(F)(F)F)c1,CCc1cc[c]c(OCC(F)(F)F)c1 + [H],112.9
vinyl,C=CCOc1cccc(CC)c1,C=CCOc1[c]ccc(CC)c1 + [H],112.8
isopropyl,CCc1cccc(OCC(C)C)c1,CCc1cc[c]c(OCC(C)C)c1 + [H],112.8
amino,CCc1cccc(OCN)c1,CCc1cc[c]c(OCN)c1 + [H],111.8
methylsulfonyl,CCc1cccc(OCS(C)(=O)=O)c1,CCc1cc[c]c(OCS(C)(=O)=O)c1 + [H],114.2
tert-butyl,CCc1cccc(OCC(C)(C)C)c1,CCc1cc[c]c(OCC(C)(C)C)c1 + [H],112.9
chloro,CCc1cccc(OCCl)c1,CCc1cc[c]c(OCCl)c1 + [H],113.2
acetyl,CCc1cccc(OCC(C)=O)c1,CCc1cc[c]c(OCC(C)=O)c1 + [H],113.2

substituent,molecule,product,bond dissociation enthalpy (kcal/mol)
tert-butyl,COC(=O)c1cccc(C(C)(C)C)c1,COC(=O)c1c[c]cc(C(C)(C)C)c1 + [H],112.6
amino,COC(=O)c1cccc(N)c1,COC(=O)c1c[c]cc(N)c1 + [H],112.7
vinyl,C=Cc1cccc(C(=O)OC)c1,C=Cc1c[c]cc(C(=O)OC)c1 + [H],112.9
formyl,COC(=O)c1cccc(C=O)c1,COC(=O)c1c[c]cc(C=O)c1 + [H],113.2
hydroxymethyl,COC(=O)c1cccc(CO)c1,COC(=O)c1c[c]cc(CO)c1 + [H],112.8
H,COC(=O)c1ccccc1,COC(=O)c1c[c]ccc1 + [H],112.9
methylthio,COC(=O)c1cccc(SC)c1,COC(=O)c1c[c]cc(SC)c1 + [H],112.9
methoxycarbonyl,COC(=O)c1cccc(C(=O)OC)c1,COC(=O)c1c[c]cc(C(=O)OC)c1 + [H],113.4
phenyl,COC(=O)c1cccc(-c2ccccc2)c1,COC(=O)c1c[c]cc(-c2ccccc2)c1 + [H],112.9
ethynyl,C#Cc1cccc(C(=O)OC)c1,C#Cc1c[c]cc(C(=O)OC)c1 + [H],113.2
isopropyl,COC(=O)c1cccc(C(C)C)c1,COC(=O)c1c[c]cc(C(C)C)c1 + [H],112.7
fluoro,COC(=O)c1cccc(F)c1,COC(=O)c1c[c]cc(F)c1 + [H],113.3
carbamoyl,COC(=O)c1cccc(C(N)=O)c1,COC(=O)c1c[c]cc(C(N)=O)c1 + [H],113.1
ethyl,CCc1cccc(C(=O)OC)c1,CCc1c[c]cc(C(=O)OC)c1 + [H],112.7
bromo,COC(=O)c1cccc(Br)c1,COC(=O)c1c[c]cc(Br)c1 + [H],113.1
acetyl,COC(=O)c1cccc(C(C)=O)c1,COC(=O)c1c[c]cc(C(C)=O)c1 + [H],113.0
mercapto,COC(=O)c1cccc(S)c1,COC(=O)c1c[c]cc(S)c1 + [H],113.0
dimethylamino,COC(=O)c1cccc(N(C)C)c1,COC(=O)c1c[c]cc(N(C)C)c1 + [H],112.4
acetoxy,COC(=O)c1cccc(OC(C)=O)c1,COC(=O)c1c[c]cc(OC(C)=O)c1 + [H],113.2
cyano,COC(=O)c1cccc(C#N)c1,COC(=O)c1c[c]cc(C#N)c1 + [H],113.7

substituent,molecule,product,bond dissociation enthalpy (kcal/mol)
ethynyl,C#Cc1ccccc1CC,C#Cc1ccc[c]c1CC + [H],112.7
mercapto,CCc1ccccc1S,CCc1[c]cccc1S + [H],112.3
trifluoromethyl,CCc1ccccc1C(F)(F)F,CCc1[c]cccc1C(F)(F)F + [H],112.9
methylthio,CCc1ccccc1SC,CCc1[c]cccc1SC + [H],112.1
methoxycarbonyl,CCc1ccccc1C(=O)OC,CCc1[c]cccc1C(=O)OC + [H],112.7
vinyl,C=Cc1ccccc1CC,C=Cc1ccc[c]c1CC + [H],112.3
hydroxy,CCc1ccccc1O,CCc1[c]cccc1O + [H],112.5
fluoro,CCc1ccccc1F,CCc1[c]cccc1F + [H],112.8
ethyl,CCc1ccccc1CC,CCc1[c]cccc1CC + [H],112.2
acetoxy,CCc1ccccc1OC(C)=O,CCc1[c]cccc1OC(C)=O + [H],112.6
cyano,CCc1ccccc1C#N,CCc1[c]cccc1C#N + [H],113.1
acetamido,CCc1ccccc1NC(C)=O,CCc1[c]cccc1NC(C)=O + [H],112.1
bromo,CCc1ccccc1Br,CCc1[c]cccc1Br + [H],112.4
carbamoyl,CCc1ccccc1C(N)=O,CCc1[c]cccc1C(N)=O + [H],112.6
aminomethyl,CCc1ccccc1CN,CCc1[c]cccc1CN + [H],112.0
dimethylamino,CCc1ccccc1N(C)C,CCc1[c]cccc1N(C)C + [H],111.6
formyl,CCc1ccccc1C=O,CCc1[c]cccc1C=O + [H],112.7
cyclopropyl,CCc1ccccc1C1CC1,CCc1[c]cccc1C1CC1 + [H],112.0
tert-butyl,CCc1ccccc1C(C)(C)C,CCc1[c]cccc1C(C)(C)C + [H],111.6
nitro,CCc1ccccc1[N+](=O)[O-],CCc1[c]cccc1[N+](=O)[O-] + [H],113.1